Calculated enthalpies of isomers of C10H8ClF3OS (gas phase, 298.15 K, machine-learned potential, ±0.03 eV)

isomer	enthalpy above the lowest of these (eV)
O=C(CC(F)(F)F)SCc1ccc(Cl)cc1	0.000
O=C(Cc1ccc(C(F)(F)F)cc1)SCCl	0.108